## Conformers, computed (gas phase, atoms numbered as in the SMILES, hydrogens last, machine-learned potential, ±0.1 kcal/mol)

### CSCOC(=N)C[SiH3]

conformer: shape | energy above the lowest (kcal/mol)
1: C1-S2-C3-O4 -68°; S2-C3-O4-C5 178°; C3-O4-C5-N6 1°; O4-C5-C7-Si8 75° | 0.00
2: C1-S2-C3-O4 -69°; S2-C3-O4-C5 -177°; C3-O4-C5-N6 1°; O4-C5-C7-Si8 -70° | 0.26
3: C1-S2-C3-O4 -70°; S2-C3-O4-C5 -180°; C3-O4-C5-N6 0°; O4-C5-C7-Si8 -79° | 0.27
4: C1-S2-C3-O4 -65°; S2-C3-O4-C5 -76°; C3-O4-C5-N6 0°; O4-C5-C7-Si8 -79° | 1.69

19
CSCOC(=N)C[SiH3] conformer 1, 0.00 kcal/mol
C -0.993 -0.044 2.857
S -2.258 0.821 1.911
C -1.921 0.124 0.308
O -0.653 0.599 -0.155
C -0.253 0.109 -1.348
N -0.986 -0.699 -1.998
C 1.110 0.626 -1.687
Si 2.454 -0.229 -0.682
H -1.140 -1.120 2.798
H -0.003 0.221 2.497
H -1.096 0.275 3.891
H -1.906 -0.964 0.345
H -2.710 0.441 -0.371
H -0.532 -0.964 -2.865
H 1.150 1.695 -1.476
H 1.309 0.477 -2.748
H 2.238 -0.007 0.759
H 2.423 -1.677 -0.963
H 3.768 0.315 -1.072

19
CSCOC(=N)C[SiH3] conformer 2, 0.26 kcal/mol
C -1.369 2.934 -0.831
S -0.362 2.846 0.659
C 0.780 1.582 0.145
O 0.091 0.331 0.042
C 0.863 -0.727 -0.290
N 2.111 -0.586 -0.478
C 0.038 -1.974 -0.337
Si -0.518 -2.529 1.377
H -1.871 1.986 -1.007
H -0.758 3.202 -1.690
H -2.114 3.709 -0.668
H 1.230 1.824 -0.816
H 1.567 1.514 0.893
H 2.531 -1.478 -0.712
H 0.610 -2.775 -0.805
H -0.853 -1.794 -0.939
H -1.438 -1.545 1.969
H 0.667 -2.691 2.241
H -1.205 -3.829 1.246

19
CSCOC(=N)C[SiH3] conformer 3, 0.27 kcal/mol
C 1.352 -0.166 3.120
S 2.405 -0.498 1.697
C 1.600 0.550 0.506
O 0.318 0.003 0.178
C -0.391 0.709 -0.729
N 0.081 1.775 -1.236
C -1.689 0.026 -1.025
Si -1.473 -1.417 -2.217
H 1.357 0.896 3.358
H 0.338 -0.504 2.930
H 1.765 -0.721 3.958
H 1.470 1.559 0.894
H 2.225 0.595 -0.383
H -0.579 2.168 -1.898
H -2.389 0.741 -1.456
H -2.116 -0.356 -0.097
H -0.948 -0.909 -3.499
H -0.539 -2.407 -1.656
H -2.787 -2.046 -2.445

19
CSCOC(=N)C[SiH3] conformer 4, 1.69 kcal/mol
C -0.561 1.725 2.070
S 0.430 2.364 0.708
C -0.591 1.784 -0.652
O -0.667 0.375 -0.767
C 0.407 -0.291 -1.297
N 1.498 0.193 -1.718
C 0.143 -1.758 -1.278
Si 0.422 -2.489 0.433
H -0.042 1.988 2.988
H -0.644 0.643 2.003
H -1.549 2.179 2.073
H -1.617 2.108 -0.501
H -0.202 2.236 -1.565
H 1.565 1.198 -1.593
H 0.820 -2.241 -1.979
H -0.887 -1.955 -1.579
H 1.825 -2.292 0.838
H 0.115 -3.932 0.397
H -0.464 -1.836 1.417

### O=[N+]([O-])c1cc(Cc2ccccc2)on1

1: O1-N2-C4-C5 177°; C5-C6-C7-C8 -1°; C6-C7-C8-C9 -84° | 0.00
2: O1-N2-C4-C5 179°; C5-C6-C7-C8 96°; C6-C7-C8-C9 -103° | 0.81
3: O1-N2-C4-C5 179°; C5-C6-C7-C8 -107°; C6-C7-C8-C9 91° | 0.84
4: O1-N2-C4-C5 0°; C5-C6-C7-C8 117°; C6-C7-C8-C9 -41° | 1.15

### CN[C@H](Br)C(=O)O

1: C1-N2-C3-Br4 -61°; N2-C3-C5-O6 27°; C3-C5-O7-H13 -177° | 0.00
2: C1-N2-C3-Br4 -63°; N2-C3-C5-O6 -140°; C3-C5-O7-H13 179° | 1.17
3: C1-N2-C3-Br4 -60°; N2-C3-C5-O6 3°; C3-C5-O7-H13 -18° | 3.32
4: C1-N2-C3-Br4 53°; N2-C3-C5-O6 -131°; C3-C5-O7-H13 179° | 4.24
5: C1-N2-C3-Br4 53°; N2-C3-C5-O6 154°; C3-C5-O7-H13 6°; hydrogen bond O7-H···N2 2.01 Å | 5.36

13
CN[C@H](Br)C(=O)O conformer 1, 0.00 kcal/mol
C -1.427 -0.996 1.104
N -0.725 0.135 0.531
C 0.260 -0.138 -0.393
Br 1.824 -1.289 0.318
C 0.966 1.120 -0.826
O 1.051 2.103 -0.140
O 1.472 1.009 -2.059
H -2.214 -0.630 1.756
H -1.885 -1.576 0.304
H -0.759 -1.650 1.669
H -0.426 0.831 1.200
H -0.078 -0.751 -1.221
H 1.941 1.833 -2.243

13
CN[C@H](Br)C(=O)O conformer 2, 1.17 kcal/mol
C 0.197 -1.925 -0.499
N 0.537 -0.542 -0.219
C -0.425 0.201 0.446
Br -2.185 0.454 -0.588
C 0.003 1.614 0.742
O -0.234 2.190 1.766
O 0.695 2.147 -0.280
H 1.053 -2.417 -0.952
H -0.036 -2.431 0.436
H -0.665 -2.009 -1.166
H 0.917 -0.049 -1.014
H -0.777 -0.281 1.349
H 0.919 3.049 -0.022

13
CN[C@H](Br)C(=O)O conformer 3, 3.32 kcal/mol
C 1.031 0.059 -1.714
N -0.152 -0.122 -0.901
C -0.097 0.220 0.415
Br 1.352 -0.824 1.551
C -1.390 -0.098 1.148
O -2.305 -0.644 0.604
O -1.455 0.305 2.422
H 0.784 -0.145 -2.752
H 1.368 1.091 -1.634
H 1.845 -0.597 -1.396
H -0.697 -0.954 -1.075
H 0.278 1.224 0.587
H -0.563 0.484 2.745

13
CN[C@H](Br)C(=O)O conformer 4, 4.24 kcal/mol
C 0.945 1.368 -0.080
N 1.128 -0.079 -0.090
C 0.063 -0.922 -0.408
Br -0.871 -0.509 -2.178
C -1.071 -0.994 0.589
O -1.521 -2.037 0.977
O -1.515 0.204 0.996
H 1.923 1.825 0.037
H 0.319 1.664 0.754
H 0.489 1.723 -1.007
H 1.940 -0.337 -0.629
H 0.412 -1.933 -0.570
H -2.240 0.027 1.610

### CSc1ccc(O)c2nc(C(F)F)ccc12

1: C1-S2-C3-C4 -103°; C5-C6-O7-H22 -180°; N9-C10-C11-F12 118°; hydrogen bond O7-H···N9 2.08 Å | 0.00
2: C1-S2-C3-C4 -103°; C5-C6-O7-H22 -1°; N9-C10-C11-F12 122° | 6.95

### CS(=O)(=O)NCC1CC1

1: C1-S2-N5-C6 -98°; S2-N5-C6-C7 83°; N5-C6-C7-C8 -91° | 0.00
2: C1-S2-N5-C6 96°; S2-N5-C6-C7 179°; N5-C6-C7-C8 -81° | 0.38
3: C1-S2-N5-C6 102°; S2-N5-C6-C7 100°; N5-C6-C7-C8 -149° | 0.82
4: C1-S2-N5-C6 66°; S2-N5-C6-C7 167°; N5-C6-C7-C8 150° | 0.83
5: C1-S2-N5-C6 95°; S2-N5-C6-C7 -177°; N5-C6-C7-C8 80° | 1.44

### C=C(C)[C@H](Cc1ccc(OC)cc1)OC(C)=O

1: C1-C2-C4-C5 -113°; C2-C4-C5-C6 67°; C4-C5-C6-C7 -97°; C8-C9-O10-C11 -179°; C2-C4-O14-C15 -154° | 0.00
2: C1-C2-C4-C5 -112°; C2-C4-C5-C6 70°; C4-C5-C6-C7 -100°; C8-C9-O10-C11 0°; C2-C4-O14-C15 -154° | 0.02
3: C1-C2-C4-C5 -125°; C2-C4-C5-C6 173°; C4-C5-C6-C7 -84°; C8-C9-O10-C11 179°; C2-C4-O14-C15 -92° | 0.45
4: C1-C2-C4-C5 109°; C2-C4-C5-C6 -63°; C4-C5-C6-C7 -88°; C8-C9-O10-C11 -178°; C2-C4-O14-C15 -156° | 0.85